## Calculated geometry and vibrations (gas phase, Å, at the energy minimum)

### COC(=O)C/N=C/CCl, C5H8ClNO2

17
COC(=O)C/N=C/CCl
C -1.9305 -0.3529 -0.0134
O 0.7228 1.0717 -0.6172
C -3.0726 -0.5646 -0.9468
Cl -4.6016 -0.6463 -0.0252
H 4.2293 0.7932 0.4566
H -2.0063 0.4925 0.6766
H -2.9478 -1.4934 -1.4913
H 2.9546 2.0380 0.3199
C 3.2641 1.0376 0.0296
H -0.1619 -0.3170 1.7557
H -3.1683 0.2706 -1.6358
N -0.9286 -1.1267 -0.0534
C 0.1730 -0.7850 0.8224
H 0.7417 -1.6759 1.0713
O 2.3518 0.0654 0.5575
H 3.2935 0.9732 -1.0545
C 1.0869 0.2195 0.1480

Frequencies (harmonic, cm-1): 22, 34, 86, 95, 150, 174, 238, 257, 333, 372, 433, 536, 611, 717, 775, 856, 912, 997, 1004, 1041, 1085, 1124, 1186, 1204, 1217, 1238, 1258, 1280, 1383, 1396, 1478, 1480, 1492, 1497, 1508, 1728, 1805, 3006, 3047, 3068, 3095, 3136, 3152, 3175, 3185
Zero-point energy: 82.7 kcal/mol
Entropy at 298.15 K (vibrations below 60 cm^-1 counted as 60): 424.7 J/(mol K)
Rotational constants (GHz): 5.936, 0.435, 0.419

### COC(=O)C/N=C/CNC(C)=O, C7H12N2O3

24
COC(=O)C/N=C/CNC(C)=O
H 0.5988 0.4903 -1.6684
H 3.3143 1.7524 -3.1933
H -2.7436 0.2192 0.3612
O 3.1621 -0.9182 -2.8655
H 2.0289 -1.6077 -0.4501
O -0.4087 -0.0683 2.5695
H 2.3197 1.0859 -4.4799
C 2.3201 -0.0522 -2.6893
H -1.3732 1.8402 4.0399
N 1.2848 -0.2261 -1.8354
N -0.8201 -0.3692 -0.1964
C -0.0637 -1.3860 -0.2124
C -1.4991 0.0991 2.0932
C 1.1504 -1.4390 -1.0793
H -2.3198 -1.4156 0.8838
O -2.5109 0.7113 2.7204
H -0.2539 -2.2681 0.4055
C -2.2050 1.1416 4.0538
H 1.0880 -2.3057 -1.7427
H 1.5497 1.9366 -3.1256
H -3.1055 1.6210 4.4181
C -1.9324 -0.4018 0.7290
C 2.3629 1.2725 -3.4093
H -1.9439 0.2878 4.6732

Frequencies (harmonic, cm-1): 16, 25, 31, 51, 75, 107, 149, 154, 182, 224, 231, 263, 320, 363, 412, 466, 491, 591, 623, 645, 685, 738, 847, 925, 940, 995, 1007, 1025, 1050, 1058, 1062, 1117, 1186, 1188, 1216, 1233, 1251, 1258, 1276, 1382, 1385, 1397, 1413, 1480, 1482, 1490, 1492, 1497, 1502, 1508, 1551, 1726, 1746, 1807, 3007, 3028, 3051, 3055, 3058, 3069, 3135, 3145, 3147, 3152, 3185, 3626
Zero-point energy: 122.9 kcal/mol
Entropy at 298.15 K (vibrations below 60 cm^-1 counted as 60): 498.8 J/(mol K)
Rotational constants (GHz): 2.481, 0.307, 0.299

### COC(=O)C/N=C/C[N+](=O)[O-], C5H8N2O4

19
COC(=O)C/N=C/C[N+](=O)[O-]
C -0.6740 -1.9742 1.8638
C -0.7900 -0.8007 0.9433
C 1.9688 1.9285 -2.8082
C -0.1216 1.2503 0.1344
O 1.1068 -0.1298 -1.4178
C 0.7946 0.9673 -1.0396
O 1.1684 2.1067 -1.6315
H 1.4305 1.3352 -3.5423
O -2.9208 -2.4878 1.6079
O -2.1141 -2.4700 3.6233
H 0.1565 2.1979 0.5857
H 2.8993 1.4282 -2.5552
H -1.5325 -0.8651 0.1455
H -1.1325 1.3482 -0.2778
H -0.0216 -1.7566 2.6998
H -0.3387 -2.8561 1.3202
N -2.0165 -2.3389 2.4163
H 2.1579 2.9272 -3.1829
N -0.0208 0.1896 1.1151

Frequencies (harmonic, cm-1): 16, 25, 35, 71, 89, 148, 168, 225, 252, 322, 367, 382, 479, 537, 603, 654, 712, 758, 866, 923, 940, 1008, 1025, 1041, 1103, 1144, 1186, 1217, 1224, 1240, 1258, 1322, 1383, 1390, 1412, 1470, 1480, 1491, 1497, 1508, 1616, 1728, 1805, 3010, 3069, 3074, 3091, 3138, 3153, 3186, 3194
Zero-point energy: 90.1 kcal/mol
Entropy at 298.15 K (vibrations below 60 cm^-1 counted as 60): 456.1 J/(mol K)
Rotational constants (GHz): 4.264, 0.366, 0.359

### COC(=O)C/N=C/Cc1ccccc1, C11H13NO2

27
COC(=O)C/N=C/Cc1ccccc1
H -0.0176 1.0227 -0.6642
H -1.9303 -3.0840 -2.9961
C -0.2943 -0.3692 1.6256
C 0.1961 0.9789 2.0441
H -0.6649 1.6416 2.1291
N -1.5046 -0.5666 1.3027
C 3.3088 2.5781 0.5390
O -1.5213 -1.0383 -1.4275
H 3.7238 2.9195 -1.5394
H 2.6304 2.1079 2.5203
C 3.0184 2.5298 -0.8193
C -1.8338 -1.8855 0.8142
O -2.7542 -2.8878 -1.1001
C 1.1933 1.5172 1.0427
C 1.8173 1.9728 -1.2471
H 0.4556 -1.1676 1.5601
H -2.7609 -2.2318 1.2655
C 0.9094 1.4676 -0.3237
C -2.9028 -2.9811 -2.5219
H 0.6732 0.9087 3.0235
H -1.0550 -2.6318 1.0213
C 2.4005 2.0711 1.4630
H -3.5098 -3.8621 -2.6935
H 1.5865 1.9274 -2.3021
H 4.2409 3.0062 0.8804
H -3.3949 -2.0927 -2.9077
C -2.0101 -1.8509 -0.6888

Frequencies (harmonic, cm-1): 25, 33, 44, 62, 74, 149, 170, 196, 230, 252, 319, 331, 362, 409, 412, 480, 565, 585, 621, 631, 711, 720, 757, 811, 866, 883, 921, 936, 988, 994, 1009, 1014, 1019, 1040, 1051, 1093, 1108, 1120, 1173, 1186, 1205, 1214, 1220, 1224, 1241, 1256, 1299, 1338, 1370, 1386, 1406, 1475, 1480, 1481, 1488, 1497, 1509, 1535, 1632, 1653, 1731, 1805, 2984, 3003, 3046, 3067, 3104, 3115, 3149, 3170, 3175, 3182, 3185, 3195, 3206
Zero-point energy: 139.2 kcal/mol
Entropy at 298.15 K (vibrations below 60 cm^-1 counted as 60): 491.9 J/(mol K)
Rotational constants (GHz): 1.473, 0.309, 0.262

### COC(=O)C/N=C\Cc1ccccc1, C11H13NO2

27
COC(=O)C/N=C\Cc1ccccc1
H -4.0261 -2.3340 3.0070
C -1.2512 -0.9908 2.1091
H 0.2165 -1.6929 3.4694
O -2.0973 -1.8181 2.7371
H 2.1660 0.9424 1.0752
H 0.3427 -1.2161 -0.1352
H -3.6546 -1.7370 1.3649
C 2.0991 0.5416 -2.2690
C -0.1294 2.1918 -2.3527
C 0.8629 2.3214 -3.3203
H -3.7716 -0.5911 2.7106
C 1.1086 0.4035 -1.3003
C -0.0085 1.2399 -1.3476
H 0.7663 3.0620 -4.1016
C 0.1829 -1.3481 2.4392
N 1.0723 -0.2138 2.2907
C 1.9781 1.4943 -3.2768
H 2.0844 -1.2696 -0.4016
C 1.5050 0.0788 1.1319
H 0.4466 -2.2002 1.8042
H -0.9990 2.8334 -2.3805
C 1.2418 -0.6058 -0.1886
H 2.7526 1.5876 -4.0251
H -0.7764 1.1377 -0.5915
H 2.9687 -0.1027 -2.2382
C -3.4795 -1.5988 2.4285
O -1.6011 -0.1155 1.3615

Frequencies (harmonic, cm-1): 21, 37, 46, 77, 91, 146, 164, 191, 232, 277, 309, 334, 404, 411, 454, 496, 558, 584, 627, 642, 711, 718, 763, 810, 850, 866, 917, 934, 985, 994, 995, 1010, 1018, 1027, 1052, 1066, 1086, 1105, 1172, 1186, 1202, 1208, 1216, 1232, 1243, 1250, 1316, 1333, 1367, 1384, 1416, 1464, 1479, 1489, 1497, 1498, 1508, 1534, 1633, 1654, 1713, 1799, 3021, 3035, 3067, 3101, 3118, 3123, 3149, 3169, 3180, 3183, 3188, 3196, 3207
Zero-point energy: 139.4 kcal/mol
Entropy at 298.15 K (vibrations below 60 cm^-1 counted as 60): 486.6 J/(mol K)
Rotational constants (GHz): 1.484, 0.331, 0.288

### COC/C=N\CC(F)(F)F, C5H8F3NO

18
COC/C=N\CC(F)(F)F
H 0.7832 1.1940 -0.5948
H -0.7520 -1.0815 2.9327
H -2.4677 -0.4399 -0.3001
H -0.0507 -1.6592 1.4035
H -2.0132 0.5585 1.7918
F 0.5796 1.0641 -3.2294
F 2.5359 0.7653 -2.3728
O 0.0416 0.3959 1.7139
C -1.4565 -0.0584 -0.1761
F 1.3645 -0.9291 -3.0066
C 0.0546 -0.9277 2.2101
C 1.2910 0.2685 -2.4271
N -0.6455 -0.3092 -1.1198
H 1.3386 -0.4731 -0.4568
C 0.7076 0.1996 -1.0370
C -1.1815 0.7191 1.0974
H 1.0108 -1.0722 2.7030
H -1.1404 1.7854 0.8682

Frequencies (harmonic, cm-1): 37, 45, 97, 125, 147, 179, 226, 329, 355, 390, 409, 464, 541, 559, 650, 740, 834, 880, 897, 966, 985, 1022, 1087, 1165, 1171, 1188, 1190, 1230, 1308, 1317, 1328, 1392, 1406, 1436, 1448, 1479, 1494, 1503, 1519, 1720, 3001, 3009, 3057, 3061, 3078, 3113, 3116, 3149
Zero-point energy: 85.5 kcal/mol
Entropy at 298.15 K (vibrations below 60 cm^-1 counted as 60): 425.2 J/(mol K)
Rotational constants (GHz): 2.539, 0.665, 0.624